## Geometry of FC(F)(F)[C@H]1CCCOC1, C6H9F3O (calculated, isolated molecules, Å, at the energy minimum)

19
FC(F)(F)[C@H]1CCCOC1 C6H9F3O
F 0.789 2.940 0.292
C 0.226 2.127 -0.612
F -1.084 2.416 -0.635
F 0.721 2.469 -1.809
C 0.484 0.677 -0.296
C -0.043 0.300 1.086
C 0.160 -1.194 1.313
C -0.427 -1.984 0.159
O 0.142 -1.585 -1.077
C -0.133 -0.231 -1.359
H 1.568 0.549 -0.325
H -1.109 0.535 1.135
H 0.457 0.884 1.857
H -0.307 -1.504 2.249
H 1.226 -1.417 1.385
H -1.515 -1.842 0.121
H -0.222 -3.047 0.257
H 0.286 -0.025 -2.341
H -1.217 -0.067 -1.398

Rotational constants (GHz): 2.561, 0.896, 0.778